## Conformers (computed, gas phase, atoms numbered as in the SMILES, hydrogens last, from a machine-learned potential, ±0.1 kcal/mol)

### FC(F)(F)[C@@H]1CC[C@@H](Br)CC1

{"conformer": "1", "shape": "F1-C2-C5-C6 62°; C2 on C5 equatorial; Br9 on C8 equatorial", "energy_above_the_lowest_kcal_per_mol": 0.00}
{"conformer": "2", "shape": "F1-C2-C5-C6 64°; C2 on C5 axial; Br9 on C8 axial", "energy_above_the_lowest_kcal_per_mol": 1.61}
{"conformer": "3", "shape": "F1-C2-C5-C6 -61°", "energy_above_the_lowest_kcal_per_mol": 5.71}

### OC/C=N/CCc1ccccc1

{"conformer": "1", "shape": "H13-O1-C2-C3 -1°; O1-C2-C3-N4 0°; C3-N4-C5-C6 105°; N4-C5-C6-C7 -65°; C5-C6-C7-C8 -86°; hydrogen bond O1-H···N4 2.03 Å", "energy_above_the_lowest_kcal_per_mol": 0.00}
{"conformer": "2", "shape": "H13-O1-C2-C3 1°; O1-C2-C3-N4 0°; C3-N4-C5-C6 -103°; N4-C5-C6-C7 65°; C5-C6-C7-C8 -93°; hydrogen bond O1-H···N4 2.03 Å", "energy_above_the_lowest_kcal_per_mol": 0.01}
{"conformer": "3", "shape": "H13-O1-C2-C3 0°; O1-C2-C3-N4 0°; C3-N4-C5-C6 120°; N4-C5-C6-C7 176°; C5-C6-C7-C8 -80°; hydrogen bond O1-H···N4 2.03 Å", "energy_above_the_lowest_kcal_per_mol": 1.15}

### OC/C=N\CCc1ccccc1

{"conformer": "1", "shape": "H13-O1-C2-C3 -69°; O1-C2-C3-N4 128°; C3-N4-C5-C6 -103°; N4-C5-C6-C7 66°; C5-C6-C7-C8 82°", "energy_above_the_lowest_kcal_per_mol": 0.00}
{"conformer": "2", "shape": "H13-O1-C2-C3 66°; O1-C2-C3-N4 -145°; C3-N4-C5-C6 -97°; N4-C5-C6-C7 68°; C5-C6-C7-C8 -95°", "energy_above_the_lowest_kcal_per_mol": 1.65}
{"conformer": "3", "shape": "H13-O1-C2-C3 62°; O1-C2-C3-N4 59°; C3-N4-C5-C6 -108°; N4-C5-C6-C7 -180°; C5-C6-C7-C8 -78°", "energy_above_the_lowest_kcal_per_mol": 3.96}

### N#Cc1ccc([C@H]2CC=CCC2)cc1

{"conformer": "1", "shape": "C5-C6-C7-C8 -66°", "energy_above_the_lowest_kcal_per_mol": 0.00}
{"conformer": "2", "shape": "C5-C6-C7-C8 159°", "energy_above_the_lowest_kcal_per_mol": 0.54}

### CC(C)[C@H](C)CCCN

{"conformer": "1", "shape": "C1-C2-C4-C5 -64°; C2-C4-C6-C7 -164°; C4-C6-C7-C8 176°; C6-C7-C8-N9 -179°; C7-C8-N9-H27 178°", "energy_above_the_lowest_kcal_per_mol": 0.00}
{"conformer": "2", "shape": "C1-C2-C4-C5 179°; C2-C4-C6-C7 59°; C4-C6-C7-C8 178°; C6-C7-C8-N9 -179°; C7-C8-N9-H27 59°", "energy_above_the_lowest_kcal_per_mol": 0.01}
{"conformer": "3", "shape": "C1-C2-C4-C5 178°; C2-C4-C6-C7 59°; C4-C6-C7-C8 177°; C6-C7-C8-N9 179°; C7-C8-N9-H27 -178°", "energy_above_the_lowest_kcal_per_mol": 0.06}
{"conformer": "4", "shape": "C1-C2-C4-C5 -66°; C2-C4-C6-C7 -165°; C4-C6-C7-C8 175°; C6-C7-C8-N9 -65°; C7-C8-N9-H27 175°", "energy_above_the_lowest_kcal_per_mol": 0.14}
{"conformer": "5", "shape": "C1-C2-C4-C5 -66°; C2-C4-C6-C7 -166°; C4-C6-C7-C8 177°; C6-C7-C8-N9 -64°; C7-C8-N9-H27 61°", "energy_above_the_lowest_kcal_per_mol": 0.19}

### CCC(=O)COC

{"conformer": "1", "shape": "C1-C2-C3-O4 1°; C2-C3-C5-O6 -6°; C3-C5-O6-C7 179°", "energy_above_the_lowest_kcal_per_mol": 0.00}
{"conformer": "2", "shape": "C1-C2-C3-O4 -1°; C2-C3-C5-O6 31°; C3-C5-O6-C7 78°", "energy_above_the_lowest_kcal_per_mol": 0.65}
{"conformer": "3", "shape": "C1-C2-C3-O4 -109°; C2-C3-C5-O6 24°; C3-C5-O6-C7 -175°", "energy_above_the_lowest_kcal_per_mol": 1.01}
{"conformer": "4", "shape": "C1-C2-C3-O4 -1°; C2-C3-C5-O6 176°; C3-C5-O6-C7 75°", "energy_above_the_lowest_kcal_per_mol": 1.15}
{"conformer": "5", "shape": "C1-C2-C3-O4 -113°; C2-C3-C5-O6 30°; C3-C5-O6-C7 77°", "energy_above_the_lowest_kcal_per_mol": 1.40}